# Heats of reaction (calculated, isolated molecules, 298.15 K, ±2 to 5 kJ/mol)

reaction	reaction enthalpy (kJ/mol)	ΔG (kJ/mol)
NCC1C(=O)NC1c1cc([N+](=O)[O-])co1 + water, O → NCC1C(=O)NC1c1ccco1 + nitric acid, O[N+](=O)[O-]	112.2	105.5
NCC1C(=O)NC1c1ccc(Cl)o1 + hydrogen chloride, Cl → NCC1C(=O)NC1c1ccco1 + chlorine, ClCl	110.7	107.8
CC1C(=O)NC1c1ccco1 + methylamine, CN → NCC1C(=O)NC1c1ccco1 + methane, C	-26.0	-16.5
NCC1(Cl)C(=O)NC1c1ccco1 + hydrogen chloride, Cl → NCC1C(=O)NC1c1ccco1 + chlorine, ClCl	118.0	114.6
NCC1C(=O)NC1c1occc1Cl + hydrogen chloride, Cl → NCC1C(=O)NC1c1ccco1 + chlorine, ClCl	105.2	102.7
NC(Cl)C1C(=O)NC1c1ccco1 + hydrogen chloride, Cl → NCC1C(=O)NC1c1ccco1 + chlorine, ClCl	145.3	141.5
NCC1C(=O)NC1c1occc1[N+](=O)[O-] + water, O → NCC1C(=O)NC1c1ccco1 + nitric acid, O[N+](=O)[O-]	114.3	106.4
CC1(Cl)CCCC1 + hydrogen chloride, Cl → methylcyclopentane, CC1CCCC1 + chlorine, ClCl	144.4	139.6
CC1CCCC1Cl + hydrogen chloride, Cl → methylcyclopentane, CC1CCCC1 + chlorine, ClCl	135.0	130.8
CC(C)c1cc2ccc(CCBr)cc2o1 → C=Cc1ccc2cc(C(C)C)oc2c1 + hydrogen bromide, Br	63.1	18.5
C=Cc1ccc2cc(CC)oc2c1 + ethane, CC → C=Cc1ccc2cc(C(C)C)oc2c1 + methane, C	-18.2	-12.6
C=Cc1ccc2cc(C(C)C)oc2c1[N+](=O)[O-] + water, O → C=Cc1ccc2cc(C(C)C)oc2c1 + nitric acid, O[N+](=O)[O-]	97.9	92.0
ethylene, C=C + Cc1ccc2cc(C(C)C)oc2c1 → C=Cc1ccc2cc(C(C)C)oc2c1 + methane, C	-31.6	-24.6
CCc1ccc2cc(C(C)C)oc2c1 → C=Cc1ccc2cc(C(C)C)oc2c1 + hydrogen, [H][H]	116.8	81.1
CC(C)c1cc2ccc(CCO)cc2o1 → C=Cc1ccc2cc(C(C)C)oc2c1 + water, O	30.1	-16.8
C=Cc1cc2oc(C(C)C)cc2cc1[N+](=O)[O-] + water, O → C=Cc1ccc2cc(C(C)C)oc2c1 + nitric acid, O[N+](=O)[O-]	112.5	105.6
CC(C)c1cc2ccc(C(C)Cl)cc2o1 → C=Cc1ccc2cc(C(C)C)oc2c1 + hydrogen chloride, Cl	57.8	12.7
C[Si](C)(CNC(=O)Nc1nnoc1[N+](=O)[O-])n1cnnn1 + water, O → C[Si](C)(CNC(=O)Nc1conn1)n1cnnn1 + nitric acid, O[N+](=O)[O-]	76.1	67.4
C[Si](C)(CNC(=O)Nc1nnoc1Cl)n1cnnn1 + hydrogen chloride, Cl → C[Si](C)(CNC(=O)Nc1conn1)n1cnnn1 + chlorine, ClCl	89.7	85.3
C[Si](C)(CN)n1cnnn1 + O=C(O)Nc1conn1 → C[Si](C)(CNC(=O)Nc1conn1)n1cnnn1 + water, O	-28.3	-16.8
C[Si](C)(C(Cl)NC(=O)Nc1conn1)n1cnnn1 + hydrogen chloride, Cl → C[Si](C)(CNC(=O)Nc1conn1)n1cnnn1 + chlorine, ClCl	128.4	126.1
C[Si](C)(CNC(=O)Nc1conn1)n1nnnc1[N+](=O)[O-] + water, O → C[Si](C)(CNC(=O)Nc1conn1)n1cnnn1 + nitric acid, O[N+](=O)[O-]	79.1	71.1
C[Si](C)(CNC(=O)Nc1conn1)n1nnnc1Cl + hydrogen chloride, Cl → C[Si](C)(CNC(=O)Nc1conn1)n1cnnn1 + chlorine, ClCl	105.7	101.6
C[Si](CCl)(CNC(=O)Nc1conn1)n1cnnn1 + hydrogen chloride, Cl → C[Si](C)(CNC(=O)Nc1conn1)n1cnnn1 + chlorine, ClCl	97.3	93.9
C[Si](C)(CNC(=O)O)n1cnnn1 + Nc1conn1 → C[Si](C)(CNC(=O)Nc1conn1)n1cnnn1 + water, O	-14.5	-3.9